Isomers of C7H9NO2S (computed, isolated molecules, 298.15 K, machine-learned potential, ±2 kJ/mol):

isomer,relative enthalpy (kJ/mol)
CCN(C(=O)O)c1cccs1,0.0
N[C@H](Cc1cccs1)C(=O)O,2.2
NS(=O)(=O)Cc1ccccc1,35.2
COC(=O)c1cscc1CN,41.2
COC(=O)[C@H]1C[C@H](C#N)CS1,42.6
O=C(Cc1ccco1)NCS,65.9
CSc1ccc(NC(C)=O)o1,67.0
CC(=O)CCC(=S)OCC#N,122.9
C=Cc1ccc(S(C)(=O)=O)[nH]1,134.5
N=C(CS)OCc1ccco1,143.2
CS(=O)(=O)[C@H]1C[C@H]1/C=C\C#N,218.2
CC(C)c1cscc1[N+](=O)[O-],308.8